Bond lengths and angles (calculated, isolated molecules, atoms numbered as in the SMILES, hydrogens last)

C=C[C@H](O)O/C=C/S(C)(=O)=O:

bond	length (Å)
C1=C2	1.330
C2-C3	1.499
C3-O4	1.386
C3-O5	1.429
O5-C6	1.345
C6=C7	1.338
C7-S8	1.742
S8-C9	1.767
S8=O10	1.435
S8=O11	1.433

angle	value (degrees)
C1-C2-C3	123.2
C2-C3-O4	114.3
C2-C3-O5	105.4
O4-C3-O5	112.1
C3-O5-C6	117.2
O5-C6-C7	127.7
C6-C7-S8	117.8
C7-S8-C9	103.8
C7-S8-O10	108.7
C7-S8-O11	107.9
C9-S8-O10	107.7
C9-S8-O11	107.2
O10-S8-O11	120.3

C=C[C@H](O)O/C=C\S(C)(=O)=O:

bond	length (Å)
C1=C2	1.329
C2-C3	1.498
C3-O4	1.379
C3-O5	1.442
O5-C6	1.354
C6=C7	1.333
C7-S8	1.756
S8-C9	1.762
S8=O10	1.440
S8=O11	1.432

angle	value (degrees)
C1-C2-C3	122.9
C2-C3-O4	115.4
C2-C3-O5	105.0
O4-C3-O5	110.2
C3-O5-C6	113.7
O5-C6-C7	121.0
C6-C7-S8	121.7
C7-S8-C9	105.2
C7-S8-O10	109.0
C7-S8-O11	106.5
C9-S8-O10	107.3
C9-S8-O11	108.7
O10-S8-O11	119.3